Distorted molecules, calculated positions (Å) and forces (eV/Å, ±0.009). Atoms in the order of the SMILES, hydrogens last

C/N=C/CCCl

Energy above the relaxed shape: 5.721 eV

{"atoms": ["C", "N", "C", "C", "C", "Cl", "H", "H", "H", "H", "H", "H", "H", "H"],
 "positions": [[-1.91, -1.289, -1.106], [-0.626, -1.236, -0.046], [-0.33, -0.087, 0.245], [0.913, 0.353, 0.988], [1.7, 1.398, 0.315], [3.044, 1.877, 1.138], [-2.356, -2.237, -0.551], [-1.522, -2.035, -1.933], [-2.318, -0.612, -1.163], [-1.266, 0.651, -0.091], [0.499, 0.817, 2.006], [1.414, -0.521, 1.292], [1.996, 0.727, -0.757], [1.033, 2.19, -0.046]],
 "forces": [[15.716, -27.813, 4.957], [-1.742, -3.245, -3.446], [-2.192, 4.836, -0.424], [-3.671, 1.201, 3.459], [-1.597, -3.217, -5.863], [2.331, 1.106, 1.418], [-0.533, 2.519, -0.802], [-0.509, 2.824, 0.762], [-12.871, 21.421, -2.318], [2.997, -0.261, 1.044], [0.794, -0.846, -1.754], [1.063, -0.974, 0.056], [-0.292, 2.346, 2.591], [0.505, 0.102, 0.32]]}

CC/C(O)=C\C(=O)C[C@@H]1CO1

Energy above the relaxed shape: 1.329 eV

{"atoms": ["C", "C", "C", "O", "C", "C", "O", "C", "C", "C", "O", "H", "H", "H", "H", "H", "H", "H", "H", "H", "H", "H", "H"],
 "positions": [[0.551, -0.63, -3.187], [-0.251, 0.555, -2.66], [0.441, 1.135, -1.356], [1.453, 1.902, -1.676], [0.103, 0.711, -0.169], [-0.882, -0.256, 0.171], [-1.468, -0.97, -0.616], [-1.275, -0.33, 1.676], [-0.055, -0.857, 2.526], [0.238, -0.422, 3.825], [0.97, 0.142, 2.825], [1.591, -0.465, -3.305], [0.464, -1.527, -2.516], [0.133, -0.969, -4.185], [-0.093, 1.359, -3.465], [-1.205, 0.289, -2.49], [1.806, 2.206, -0.782], [0.643, 1.138, 0.695], [-1.585, 0.686, 2.004], [-1.975, -1.01, 1.758], [0.343, -1.857, 2.146], [0.728, -1.09, 4.562], [-0.554, 0.223, 4.29]],
 "forces": [[-1.582, -2.178, -0.197], [5.179, 2.658, -0.716], [-2.001, -2.369, -4.641], [1.377, 1.736, 2.256], [1.122, 0.959, 3.142], [-1.362, -0.272, 1.119], [-0.181, -0.493, -0.356], [5.151, 2.968, -0.122], [-0.541, -0.893, -3.623], [-1.831, 0.027, 4.282], [0.78, 0.122, -1.363], [0.954, 0.576, -0.173], [-0.088, 0.859, -0.455], [0.484, 0.486, 1.07], [-0.783, -0.832, 1.262], [-3.177, -0.595, 0.476], [-0.091, -0.282, -1.77], [-0.22, -0.22, -0.359], [0.196, -0.742, 0.037], [-3.833, -3.123, 0.377], [-0.402, 1.493, 0.604], [-0.074, 0.503, -0.619], [0.924, -0.39, -0.23]]}

Nc1ccc(CC(=S)OCc2ccco2)cc1

Energy above the relaxed shape: 11.976 eV

{"atoms": ["N", "C", "C", "C", "C", "C", "C", "S", "O", "C", "C", "C", "C", "C", "O", "C", "C", "H", "H", "H", "H", "H", "H", "H", "H", "H", "H", "H", "H", "H"],
 "positions": [[-1.416, -3.846, -0.046], [-1.519, -2.472, 0.183], [-1.038, -1.693, 1.231], [-1.179, -0.426, 1.217], [-1.952, 0.566, 0.134], [-1.878, 1.842, 0.189], [-0.541, 2.394, -0.134], [-0.375, 2.798, -1.716], [0.225, 2.341, 0.748], [1.855, 2.633, 0.415], [2.387, 1.155, -0.142], [2.523, 0.728, -1.184], [3.071, -0.51, -0.959], [3.031, -0.655, 0.504], [2.639, 0.505, 1.191], [-2.491, -0.292, -0.658], [-2.463, -1.52, -0.784], [-1.207, -4.326, 0.775], [-2.151, -4.353, -0.513], [-0.522, -2.026, 2.036], [-0.437, 0.288, 1.902], [-2.057, 2.232, 1.155], [-2.661, 2.239, -0.359], [2.031, 3.273, -0.569], [2.338, 3.095, 1.137], [2.429, 1.158, -2.146], [3.418, -1.332, -1.621], [3.38, -1.33, 1.135], [-3.064, 0.113, -1.606], [-2.966, -2.186, -1.475]],
 "forces": [[0.068, 1.254, -0.332], [-4.426, 2.756, -3.25], [-0.256, -4.752, -1.876], [0.458, 12.36, -0.572], [4.637, -12.243, 6.893], [0.104, 8.642, 1.973], [-5.431, 0.36, -8.254], [0.716, 0.597, -0.975], [9.278, 0.863, 6.968], [-2.34, -3.938, -8.744], [-5.447, 15.53, 23.674], [2.659, -6.276, -17.081], [1.317, -5.427, 4.673], [-0.067, 2.18, -4.138], [0.213, -1.764, -6.714], [-4.839, 7.37, -6.806], [3.842, -14.352, 2.355], [0.653, -0.924, 1.447], [-0.173, 0.665, -0.306], [1.756, -1.719, 2.115], [-2.264, -2.151, -1.176], [-0.414, 0.232, 1.657], [-1.04, 1.302, -1.674], [-1.467, -0.859, 2.136], [1.502, 1.374, 4.271], [-0.43, 0.553, -0.396], [-0.475, 0.967, 0.522], [1.466, -3.399, 2.198], [0.548, 0.061, 1.759], [-0.149, 0.738, -0.35]]}

CC(=O)C[C@@H](N=O)C(F)F

Energy above the relaxed shape: 0.269 eV

{"atoms": ["C", "C", "O", "C", "C", "N", "O", "C", "F", "F", "H", "H", "H", "H", "H", "H", "H"],
 "positions": [[0.896, -2.384, -0.376], [-0.062, -1.413, 0.19], [-1.211, -1.673, 0.455], [0.437, 0.03, 0.409], [-0.61, 1.042, 0.389], [-0.505, 2.141, 1.407], [0.29, 1.941, 2.245], [-0.862, 1.71, -0.918], [0.296, 2.35, -1.305], [-1.088, 0.791, -1.858], [1.139, -2.118, -1.379], [1.785, -2.365, 0.217], [0.522, -3.389, -0.337], [0.947, -0.005, 1.423], [1.204, 0.222, -0.335], [-1.597, 0.56, 0.665], [-1.655, 2.392, -0.907]],
 "forces": [[-0.038, -0.443, 0.557], [-0.926, 1.351, 0.026], [-0.182, -0.433, 0.098], [1.836, -1.793, 0.606], [-2.357, -0.065, 0.807], [-1.324, 0.405, -1.48], [1.482, -0.153, 1.796], [2.086, -0.511, -0.239], [-0.404, 0.187, 0.115], [-0.347, -0.651, -0.605], [0.237, 0.256, -0.745], [0.842, 0.142, 0.253], [-0.41, -0.31, -0.086], [-0.495, 0.27, -1.075], [0.251, 0.188, 0.046], [0.812, 0.369, -0.135], [-1.062, 1.192, 0.065]]}

B(CC1CCC1)C1CCC1

Energy above the relaxed shape: 11.601 eV

{"atoms": ["B", "C", "C", "C", "C", "C", "C", "C", "C", "C", "H", "H", "H", "H", "H", "H", "H", "H", "H", "H", "H", "H", "H", "H", "H", "H", "H"],
 "positions": [[0.291, -0.355, 1.717], [0.883, -1.364, 0.319], [1.085, -1.063, -0.959], [1.483, -1.972, -2.233], [0.57, -1.381, -3.059], [-0.291, -0.604, -1.941], [-0.093, 1.067, 1.203], [-0.406, 1.889, 2.217], [-1.73, 2.46, 1.59], [-1.538, 1.18, 0.939], [0.059, -0.797, 2.544], [0.092, -2.391, 0.554], [1.768, -1.916, 1.082], [1.824, -0.032, -0.944], [2.847, -1.86, -2.195], [1.13, -3.014, -1.652], [1.167, -0.602, -3.258], [0.245, -1.879, -3.763], [-0.453, 0.499, -1.848], [-0.963, -1.418, -1.612], [0.573, 1.394, 0.335], [-0.48, 1.69, 3.279], [0.45, 2.966, 2.292], [-1.532, 3.161, 0.96], [-2.325, 2.598, 2.325], [-2.115, 0.357, 1.592], [-2.014, 1.097, -0.059]],
 "forces": [[2.68, 2.667, -13.416], [-2.252, -5.676, 12.512], [1.696, 6.059, -7.686], [5.436, -4.945, 9.967], [-0.486, 6.864, 4.596], [2.614, -3.233, 1.725], [3.657, -5.166, -4.063], [2.579, 12.391, 5.83], [4.774, -4.225, 1.126], [-5.864, -5.169, -2.069], [-1.955, -4.269, 8.469], [1.726, 2.553, -1.043], [-1.375, 1.394, -2.529], [-1.723, -2.428, -0.428], [-4.213, -0.857, -1.102], [1.27, 1.803, -2.21], [1.722, 3.32, -2.926], [-3.733, -4.221, -7.066], [-0.509, -1.371, -0.735], [-0.817, 1.453, 0.246], [-0.901, -0.003, 1.333], [-0.076, -0.978, -0.115], [-1.896, -2.851, 0.172], [0.92, 4.812, -3.338], [-4.957, 1.107, 4.024], [1.046, 1.394, -1.384], [0.641, -0.426, 0.107]]}

CN(C)CC(=O)O/N=C/S(C)(=O)=O

Energy above the relaxed shape: 1.768 eV

{"atoms": ["C", "N", "C", "C", "C", "O", "O", "N", "C", "S", "C", "O", "O", "H", "H", "H", "H", "H", "H", "H", "H", "H", "H", "H", "H"],
 "positions": [[-0.608, 2.147, -2.804], [-1.61, 1.035, -2.557], [-1.316, -0.109, -3.395], [-1.747, 0.785, -1.166], [-0.488, 0.115, -0.517], [0.637, -0.06, -1.016], [-0.73, 0.031, 0.953], [0.393, -0.475, 1.569], [0.081, -0.583, 2.852], [1.375, -1.208, 3.929], [2.663, -1.574, 2.842], [1.558, -0.178, 4.807], [0.914, -2.45, 4.453], [0.43, 1.897, -2.63], [-0.76, 2.382, -3.913], [-0.866, 2.978, -2.214], [-1.406, 0.192, -4.484], [-0.349, -0.619, -3.217], [-2.078, -0.832, -3.202], [-2.471, -0.065, -1.059], [-1.9, 1.575, -0.6], [-0.751, -0.314, 3.268], [2.986, -0.593, 2.372], [2.468, -2.303, 2.107], [3.427, -1.961, 3.507]],
 "forces": [[-1.398, -1.5, -2.535], [1.744, 2.026, -0.313], [0.087, 0.114, -0.932], [1.586, -6.83, -2.178], [3.478, 1.113, 0.168], [-4.038, 0.074, 1.849], [0.061, 0.065, -3.24], [-1.011, -0.388, 3.388], [6.699, -1.835, -4.658], [-3.406, -3.708, -3.296], [1.759, 2.565, 0.155], [1.857, 4.014, 3.141], [-0.05, -0.604, 0.125], [0.216, -0.402, 0.082], [0.453, 0.029, 1.555], [-0.445, 1.128, 0.658], [0.224, -0.288, 1.294], [-0.219, 0.531, -0.091], [-0.618, -0.64, -0.019], [-0.138, 1.176, 0.271], [-1.354, 3.769, 2.403], [-4.875, 1.502, 2.28], [-0.171, -1.309, 0.497], [-0.794, -0.694, -0.68], [0.353, 0.093, 0.074]]}